## Effects of one substituent (calculated, gas phase, 298.15 K, from a machine-learned potential, ±2 kJ/mol)

### Bond dissociation enthalpy

{"substituent": "dimethylamino", "molecule": "CN(C)c1ccc(C(N)=O)[nH]1", "product": "CN(C)C1=CC=C(C(N)=O)[N]1 + [H]", "bond_dissociation_enthalpy_kj_per_mol": 321}
{"substituent": "methoxy", "molecule": "COc1ccc(C(N)=O)[nH]1", "product": "COC1=CC=C(C(N)=O)[N]1 + [H]", "bond_dissociation_enthalpy_kj_per_mol": 341}
{"substituent": "acetamido", "molecule": "CC(=O)Nc1ccc(C(N)=O)[nH]1", "product": "CC(=O)NC1=CC=C(C(N)=O)[N]1 + [H]", "bond_dissociation_enthalpy_kj_per_mol": 355}
{"substituent": "mercapto", "molecule": "NC(=O)c1ccc(S)[nH]1", "product": "NC(=O)C1=CC=C(S)[N]1 + [H]", "bond_dissociation_enthalpy_kj_per_mol": 364}
{"substituent": "phenyl", "molecule": "NC(=O)c1ccc(-c2ccccc2)[nH]1", "product": "NC(=O)C1=CC=C(c2ccccc2)[N]1 + [H]", "bond_dissociation_enthalpy_kj_per_mol": 370}
{"substituent": "isopropyl", "molecule": "CC(C)c1ccc(C(N)=O)[nH]1", "product": "CC(C)C1=CC=C(C(N)=O)[N]1 + [H]", "bond_dissociation_enthalpy_kj_per_mol": 385}
{"substituent": "tert-butyl", "molecule": "CC(C)(C)c1ccc(C(N)=O)[nH]1", "product": "CC(C)(C)C1=CC=C(C(N)=O)[N]1 + [H]", "bond_dissociation_enthalpy_kj_per_mol": 386}
{"substituent": "benzyl", "molecule": "NC(=O)c1ccc(Cc2ccccc2)[nH]1", "product": "NC(=O)C1=CC=C(Cc2ccccc2)[N]1 + [H]", "bond_dissociation_enthalpy_kj_per_mol": 386}
{"substituent": "carbamoyl", "molecule": "NC(=O)c1ccc(C(N)=O)[nH]1", "product": "NC(=O)C1=CC=C(C(N)=O)[N]1 + [H]", "bond_dissociation_enthalpy_kj_per_mol": 396}
{"substituent": "trifluoromethyl", "molecule": "NC(=O)c1ccc(C(F)(F)F)[nH]1", "product": "NC(=O)C1=CC=C(C(F)(F)F)[N]1 + [H]", "bond_dissociation_enthalpy_kj_per_mol": 404}
{"substituent": "acetyl", "molecule": "CC(=O)c1ccc(C(N)=O)[nH]1", "product": "CC(=O)C1=CC=C(C(N)=O)[N]1 + [H]", "bond_dissociation_enthalpy_kj_per_mol": 407}
{"substituent": "formyl", "molecule": "NC(=O)c1ccc(C=O)[nH]1", "product": "NC(=O)C1=CC=C(C=O)[N]1 + [H]", "bond_dissociation_enthalpy_kj_per_mol": 409}

{"substituent": "methoxycarbonyl", "molecule": "COC(=O)c1cccc(C(=O)OC)n1", "product": "COC(=O)c1[c]ccc(C(=O)OC)n1 + [H]", "bond_dissociation_enthalpy_kj_per_mol": 482}
{"substituent": "benzyl", "molecule": "COC(=O)c1cccc(Cc2ccccc2)n1", "product": "COC(=O)c1[c]ccc(Cc2ccccc2)n1 + [H]", "bond_dissociation_enthalpy_kj_per_mol": 482}
{"substituent": "cyclopropyl", "molecule": "COC(=O)c1cccc(C2CC2)n1", "product": "COC(=O)c1[c]ccc(C2CC2)n1 + [H]", "bond_dissociation_enthalpy_kj_per_mol": 482}
{"substituent": "aminomethyl", "molecule": "COC(=O)c1cccc(CN)n1", "product": "COC(=O)c1[c]ccc(CN)n1 + [H]", "bond_dissociation_enthalpy_kj_per_mol": 482}
{"substituent": "ethynyl", "molecule": "C#Cc1cccc(C(=O)OC)n1", "product": "C#Cc1cc[c]c(C(=O)OC)n1 + [H]", "bond_dissociation_enthalpy_kj_per_mol": 482}
{"substituent": "acetamido", "molecule": "COC(=O)c1cccc(NC(C)=O)n1", "product": "COC(=O)c1[c]ccc(NC(C)=O)n1 + [H]", "bond_dissociation_enthalpy_kj_per_mol": 484}
{"substituent": "cyano", "molecule": "COC(=O)c1cccc(C#N)n1", "product": "COC(=O)c1[c]ccc(C#N)n1 + [H]", "bond_dissociation_enthalpy_kj_per_mol": 484}
{"substituent": "hydroxymethyl", "molecule": "COC(=O)c1cccc(CO)n1", "product": "COC(=O)c1[c]ccc(CO)n1 + [H]", "bond_dissociation_enthalpy_kj_per_mol": 484}
{"substituent": "bromo", "molecule": "COC(=O)c1cccc(Br)n1", "product": "COC(=O)c1[c]ccc(Br)n1 + [H]", "bond_dissociation_enthalpy_kj_per_mol": 484}
{"substituent": "methoxy", "molecule": "COC(=O)c1cccc(OC)n1", "product": "COC(=O)c1[c]ccc(OC)n1 + [H]", "bond_dissociation_enthalpy_kj_per_mol": 485}
{"substituent": "amino", "molecule": "COC(=O)c1cccc(N)n1", "product": "COC(=O)c1[c]ccc(N)n1 + [H]", "bond_dissociation_enthalpy_kj_per_mol": 485}
{"substituent": "nitro", "molecule": "COC(=O)c1cccc([N+](=O)[O-])n1", "product": "COC(=O)c1[c]ccc([N+](=O)[O-])n1 + [H]", "bond_dissociation_enthalpy_kj_per_mol": 486}

### Deprotonation enthalpy

{"substituent": "nitro", "molecule": "CCC(C)C[N+](=O)[O-]", "product": "CCC(C)[CH-][N+](=O)[O-]", "deprotonation_enthalpy_kj_per_mol": 1487}
{"substituent": "formyl", "molecule": "CCC(C)CC=O", "product": "CCC(C)[CH-]C=O", "deprotonation_enthalpy_kj_per_mol": 1515}
{"substituent": "acetyl", "molecule": "CCC(C)CC(C)=O", "product": "CCC(C)[CH-]C(C)=O", "deprotonation_enthalpy_kj_per_mol": 1525}
{"substituent": "methylsulfonyl", "molecule": "CCC(C)CS(C)(=O)=O", "product": "CCC(C)[CH-]S(C)(=O)=O", "deprotonation_enthalpy_kj_per_mol": 1533}
{"substituent": "carboxy", "molecule": "CCC(C)CC(=O)O", "product": "CCC(C)[CH-]C(=O)O", "deprotonation_enthalpy_kj_per_mol": 1536}
{"substituent": "methoxycarbonyl", "molecule": "CCC(C)CC(=O)OC", "product": "CCC(C)[CH-]C(=O)OC", "deprotonation_enthalpy_kj_per_mol": 1551}
{"substituent": "cyano", "molecule": "CCC(C)CC#N", "product": "CCC(C)[CH-]C#N", "deprotonation_enthalpy_kj_per_mol": 1564}
{"substituent": "carbamoyl", "molecule": "CCC(C)CC(N)=O", "product": "CCC(C)[CH-]C(N)=O", "deprotonation_enthalpy_kj_per_mol": 1565}